Torsional profiles, calculated (isolated molecules, the rest relaxed at each angle, atoms numbered as in the SMILES, hydrogens last, ±0.4 kJ/mol)

N#Cc1ccc(-c2cncs2)cc1:

| C5-C6-C7-C8 angle (degrees) | torsional energy (kJ/mol) |
| --- | --- |
| 0 | 1 |
| 30 | 0 |
| 60 | 5 |
| 90 | 10 |
| 120 | 5 |
| 150 | 0 |
| 180 | 1 |
| 210 | 0 |
| 240 | 5 |
| 270 | 10 |
| 300 | 5 |
| 330 | 0 |

C=C/C=C/C(=C)C:

| C1-C2-C3-C4 angle (degrees) | torsional energy (kJ/mol) |
| --- | --- |
| 0 | 14 |
| 30 | 13 |
| 60 | 18 |
| 90 | 28 |
| 120 | 24 |
| 150 | 7 |
| 180 | 0 |
| 210 | 7 |
| 240 | 24 |
| 270 | 28 |
| 300 | 18 |
| 330 | 13 |